Bonds broken and formed (calculated, isolated molecules, 298.15 K, bond dissociation enthalpies in kJ/mol, machine-learned potential, ±2 kJ/mol)

CS(=O)c1cccc(CBr)c1 + F -> CS(=O)c1cccc(F)c1 + CBr
Broken: C-C in CS(=O)c1cccc(CBr)c1 429, F-H in F 570
Formed: C-F in CS(=O)c1cccc(F)c1 527, C-H in CBr 421
ΔH = 999 - 948 = 51 kJ/mol